Deprotonation enthalpy by substituent, computed (isolated molecules, 298.15 K, ±0.5 kcal/mol):

substituent: molecule | product | deprotonation enthalpy (kcal/mol)
carboxy: O=C(O)CNCc1ccccc1 | O=C(O)[CH-]NCc1ccccc1 | 364.8
carbamoyl: NC(=O)CNCc1ccccc1 | NC(=O)[CH-]NCc1ccccc1 | 371.4
acetyl: CC(=O)CNCc1ccccc1 | CC(=O)[CH-]NCc1ccccc1 | 360.7
cyano: N#CCNCc1ccccc1 | N#C[CH-]NCc1ccccc1 | 371.2
nitro: O=[N+]([O-])CNCc1ccccc1 | O=[N+]([O-])[CH-]NCc1ccccc1 | 354.7
methoxycarbonyl: COC(=O)CNCc1ccccc1 | COC(=O)[CH-]NCc1ccccc1 | 367.5
formyl: O=CCNCc1ccccc1 | O=C[CH-]NCc1ccccc1 | 358.3
methylsulfonyl: CS(=O)(=O)CNCc1ccccc1 | CS(=O)(=O)[CH-]NCc1ccccc1 | 367.3